Bonds broken and formed (calculated, gas phase, 298.15 K, bond dissociation enthalpies in kcal/mol, ±0.5 kcal/mol)

CC#CC(=O)OC + O (water) → CO (methanol) + C#CC(=O)OC (methoxycarbonylacetylene)
Broken: C-C in CC#CC(=O)OC 127.8, O-H in O (water) 118.6
Formed: C-O in CO (methanol) 91.8, C-H in C#CC(=O)OC (methoxycarbonylacetylene) 133.7
ΔH = 246.4 - 225.5 = 20.9 kcal/mol